Geometry (computed, gas phase, Å, at the energy minimum)

21
C7H14
H 0.7452 -2.8613 -0.1008
H 1.3391 1.8174 -1.6556
H -0.3567 2.8396 0.6737
C -1.6072 -1.7354 0.8179
H -2.1917 -0.9836 1.3464
C 0.0116 2.0284 0.0419
H 1.0053 -0.9460 1.5796
C 0.6518 0.9899 0.9123
H 1.3852 1.3653 1.6191
H -0.9518 -0.4055 -0.7237
H -0.8554 1.6198 -0.4754
H 1.0550 -1.7101 -1.4006
C 0.4418 -0.3294 0.8837
H -0.3974 -2.7185 -1.4369
H -1.1848 -2.4159 1.5596
H 0.5390 3.3901 -1.5685
C 0.2731 -2.1557 -0.7870
C 0.9971 2.5983 -0.9772
C -0.4950 -1.0900 -0.0073
H -2.2787 -2.3100 0.1793
H 1.8745 3.0127 -0.4805
SMILES: CC/C=C\C(C)C

21
C8H7F3O2S
C -0.1808 -0.4050 -1.5860
F -1.0480 -3.0319 -1.8005
H -1.6780 1.1175 -1.7069
C -0.3090 1.4340 -0.0683
S 1.4943 1.7944 2.0026
O -0.6535 -1.0471 -2.7347
H -0.7755 2.3520 0.2645
C -1.5485 -2.0347 -2.5301
O 2.7522 1.1024 2.3600
H 0.2892 0.1465 3.2176
C 1.4468 -0.2211 0.1545
F -2.6437 -1.6050 -1.9020
F -1.8984 -2.5104 -3.7085
C 0.2575 1.2334 3.1840
C 0.8064 0.9288 0.5920
H 1.4200 -1.7956 -1.3242
C 0.9464 -0.8998 -0.9516
H 0.5331 1.6559 4.1473
H 2.3297 -0.5601 0.6788
C -0.8151 0.7561 -1.1683
H -0.7249 1.5896 2.8798
SMILES: C[S@@](=O)c1ccc(OC(F)(F)F)cc1

19
C4H11NO2Si
C 0.8838 -0.1011 -0.6365
C -0.1932 -1.1399 1.2532
H 1.4145 0.8109 -0.9214
N 0.3125 0.1125 0.7026
H 0.8569 0.8497 2.5813
H 0.0613 -0.0662 -3.2740
H -0.9682 -1.5509 0.6082
H 1.6292 -0.9099 -0.6310
H 2.1742 0.0270 1.7181
H -1.0307 -1.7185 -1.8977
H 1.6422 1.6439 1.2104
O -1.8791 1.4523 -0.3104
H -0.6272 -0.9548 2.2335
C -1.8754 0.8801 -1.5268
H -1.1126 1.0949 0.2069
H 0.6053 -1.8865 1.3545
C 1.3048 0.6873 1.6028
Si -0.4678 -0.3562 -1.9326
O -2.7305 1.1254 -2.3411
SMILES: CN(C)C[SiH2]C(=O)O

31
C9H12FN5O3S
H -2.2622 0.8216 -0.2909
C -0.8418 -0.8803 2.9400
F -1.1378 2.4290 0.0353
C 0.9516 -0.0214 -0.8458
H 0.2370 2.6618 -2.6675
H 0.6787 -0.8147 -1.5570
N -1.9013 -2.9465 3.7713
H 0.5272 0.7060 3.5062
C -1.2468 1.1427 -0.5123
N 0.3330 0.9230 -3.8069
H 1.9711 -2.3927 -0.5725
C 2.1599 -1.6954 0.2473
H 3.1475 -1.8776 0.6576
N -2.6503 -2.3154 2.9382
O 1.3289 0.2586 -4.0271
O 2.1527 -0.3583 -0.2189
S -0.4444 -2.1341 4.0153
N 1.2034 1.2413 -1.5082
C -0.2151 0.2012 0.1394
C 0.1851 1.6043 -2.4050
O -0.5695 1.1513 -4.5932
H -2.6731 -0.5508 1.7873
C -2.0984 -1.1656 2.4607
C 0.0383 0.2531 2.6535
H -1.8535 1.6173 -2.4047
H 0.9637 1.5912 1.3556
C 0.2957 0.7452 1.4360
H -0.7143 -0.7538 0.3026
H 2.1132 1.2385 -1.9489
H 1.4144 -1.8500 1.0310
N -1.0927 1.1703 -1.9184
SMILES: CO[C@@H]1N[C@@H]([N+](=O)[O-])N[C@H](F)[C@@H]1/C=C\c1cnns1